# Conformers, computed (isolated molecules, atoms numbered as in the SMILES, hydrogens last, ±0.1 kcal/mol)

## O=C(O)CC/N=C/Br

conformer,shape,energy above the lowest (kcal/mol)
1,O1-C2-O3-H9 0°; O1-C2-C4-C5 -16°; C2-C4-C5-N6 -72°; C4-C5-N6-C7 112°,0.00
2,O1-C2-O3-H9 0°; O1-C2-C4-C5 -2°; C2-C4-C5-N6 177°; C4-C5-N6-C7 124°,1.25
3,O1-C2-O3-H9 0°; O1-C2-C4-C5 -144°; C2-C4-C5-N6 63°; C4-C5-N6-C7 -118°,1.70

## CSc1cncc(NC[C@@H]2CS[C@@H]3C[C@@H]([Si](C)(C)C)O[C@@H]23)c1O

conformer,shape,energy above the lowest (kcal/mol)
1,C1-S2-C3-C4 90°; C6-C7-N8-C9 24°; C7-N8-C9-C10 66°; N8-C9-C10-C11 -178°; C14-C15-Si16-C17 -66°,0.00
2,C1-S2-C3-C4 122°; C6-C7-N8-C9 76°; C7-N8-C9-C10 78°; N8-C9-C10-C11 -175°; C14-C15-Si16-C17 174°; hydrogen bond O23-H···O20 1.85 Å,0.89
3,C1-S2-C3-C4 88°; C6-C7-N8-C9 -21°; C7-N8-C9-C10 101°; N8-C9-C10-C11 57°; C14-C15-Si16-C17 52°,1.16
4,C1-S2-C3-C4 92°; C6-C7-N8-C9 18°; C7-N8-C9-C10 78°; N8-C9-C10-C11 59°; C14-C15-Si16-C17 172°,1.65
5,C1-S2-C3-C4 87°; C6-C7-N8-C9 -21°; C7-N8-C9-C10 -177°; N8-C9-C10-C11 -63°; C14-C15-Si16-C17 173°,2.16